Calculated conformers (isolated molecules, atoms numbered as in the SMILES, hydrogens last, ±0.004 eV)

N#Cc1ccc(-c2cc(CC(=O)O)on2)cc1:

| conformer | shape | relative energy (eV) |
| --- | --- | --- |
| 1 | C5-C6-C7-C8 10°; C8-C9-C10-C11 3°; C9-C10-C11-O12 -5°; C10-C11-O13-H23 179° | 0.000 |
| 2 | C5-C6-C7-C8 -12°; C8-C9-C10-C11 112°; C9-C10-C11-O12 143°; C10-C11-O13-H23 -179° | 0.061 |
| 3 | C5-C6-C7-C8 170°; C8-C9-C10-C11 -74°; C9-C10-C11-O12 87°; C10-C11-O13-H23 177° | 0.071 |
| 4 | C5-C6-C7-C8 -179°; C8-C9-C10-C11 60°; C9-C10-C11-O12 116°; C10-C11-O13-H23 179° | 0.074 |
| 5 | C5-C6-C7-C8 6°; C8-C9-C10-C11 -110°; C9-C10-C11-O12 138°; C10-C11-O13-H23 4° | 0.173 |

NC(=O)c1cc(-c2cccs2)no1:

| conformer | shape | relative energy (eV) |
| --- | --- | --- |
| 1 | H14-N1-C2-O3 1°; N1-C2-C4-C5 -180°; C5-C6-C7-C8 0° | 0.000 |
| 2 | H14-N1-C2-O3 176°; N1-C2-C4-C5 0°; C5-C6-C7-C8 0° | 0.209 |

NC(=O)c1cc(-c2ccncc2)no1:

| conformer | shape | relative energy (eV) |
| --- | --- | --- |
| 1 | H15-N1-C2-O3 -179°; N1-C2-C4-C5 180°; C5-C6-C7-C8 0° | 0.000 |
| 2 | H15-N1-C2-O3 -178°; N1-C2-C4-C5 -1°; C5-C6-C7-C8 180° | 0.203 |

NC(=O)c1cc(Br)no1:

| conformer | shape | relative energy (eV) |
| --- | --- | --- |
| 1 | H10-N1-C2-O3 179°; N1-C2-C4-C5 -180° | 0.000 |
| 2 | H10-N1-C2-O3 1°; N1-C2-C4-C5 0° | 0.195 |

NC(=O)c1cc(CCl)on1:

| conformer | shape | relative energy (eV) |
| --- | --- | --- |
| 1 | H11-N1-C2-O3 -1°; N1-C2-C4-C5 -180°; C5-C6-C7-Cl8 101° | 0.000 |
| 2 | H11-N1-C2-O3 -162°; N1-C2-C4-C5 27°; C5-C6-C7-Cl8 -2° | 0.281 |

NC(=O)c1cc(Cl)on1:

| conformer | shape | relative energy (eV) |
| --- | --- | --- |
| 1 | H10-N1-C2-O3 1°; N1-C2-C4-C5 -180° | 0.000 |
| 2 | H10-N1-C2-O3 10°; N1-C2-C4-C5 -28° | 0.287 |